Bond dissociation enthalpies (calculated, isolated molecules, 298.15 K, from a machine-learned potential, ±2 kJ/mol):

CC(=O)CN(C)C(=O)CP(C)C:

bond: radicals formed | bond dissociation enthalpy (kJ/mol)
C-H: [CH2]P(C)CC(=O)N(C)CC(C)=O + hydrogen atom, [H] | 418.6
C-H: [CH2]C(=O)CN(C)C(=O)CP(C)C + hydrogen atom, [H] | 406.2
C-H: [CH2]N(CC(C)=O)C(=O)CP(C)C + hydrogen atom, [H] | 389.8
C-H: CC(=O)CN(C)C(=O)[CH]P(C)C + hydrogen atom, [H] | 385.2
C-N: C[N]CC(C)=O + CP(C)C[C]=O | 384.2
C-H: CC(=O)[CH]N(C)C(=O)CP(C)C + hydrogen atom, [H] | 379.0
C-N: CC(=O)C[N]C(=O)CP(C)C + methyl radical, [CH3] | 375.2
C-C: methyl radical, [CH3] + CN(C[C]=O)C(=O)CP(C)C | 357.9
C-N: [CH2]C(C)=O + C[N]C(=O)CP(C)C | 352.4
C-C: CC(=O)CN(C)[C]=O + [CH2]P(C)C | 349.4
C-C: acetyl radical, C[C]=O + [CH2]N(C)C(=O)CP(C)C | 321.7
C-P: C[P]CC(=O)N(C)CC(C)=O + methyl radical, [CH3] | 308.5
C-P: [CH2]C(=O)N(C)CC(C)=O + C[P]C | 300.0

CC(C)(C)C1CCC=C1Cl:

C-H: CC(C)(C)C1CC[C]=C1Cl + hydrogen atom, [H] | 482.6
C-H: [CH2]C(C)(C)C1CCC=C1Cl + hydrogen atom, [H] | 425.3
C-Cl: CC(C)(C)C1[C]=CCC1 + chlorine atom, [Cl] | 407.9
C-H: CC(C)(C)C1[CH]CC=C1Cl + hydrogen atom, [H] | 404.8
C-C: methyl radical, [CH3] + C[C](C)C1CCC=C1Cl | 355.2
C-H: CC(C)(C)[C]1CCC=C1Cl + hydrogen atom, [H] | 353.1
C-H: CC(C)(C)C1C[CH]C=C1Cl + hydrogen atom, [H] | 350.9
C-C: tert-butyl radical, C[C](C)C + ClC1=CCC[CH]1 | 294.0